## Isomers, computed (gas phase, 298.15 K, ±0.3 kcal/mol)

### C9H15NS

isomer: enthalpy above the lowest of these (kcal/mol)
C#C[C@H]1C[C@H](N)CC[C@@H]1SC: 0.0
C#C[C@H]1C[C@H](N)CC[C@H]1SC: 0.1
C#C[C@H]1C[C@@H](N)CC[C@@H]1SC: 0.3
C#C[C@H]1C[C@@H](N)CC[C@H]1SC: 0.6

### C5H9BrO2S

C[S@](=O)[C@H](CBr)CC=O: 0.0
C[S@](=O)[C@@H](CBr)CC=O: 0.7

### C13H13F2N3OS

C#Cc1nnc(C(F)(F)C(=O)[C@H]2C[C@@H]3CCNC[C@@H]32)s1: 0.0
C#Cc1nnc(C(F)(F)C(=O)[C@H]2C[C@H]3CCNC[C@H]32)s1: 0.6
C#Cc1nnc(C(F)(F)C(=O)[C@H]2C[C@H]3CCNC[C@@H]32)s1: 6.5
C#Cc1nnc(C(F)(F)C(=O)[C@H]2C[C@@H]3CCNC[C@H]32)s1: 8.0

### C17H27NO4

C=C(O[C@H](C)[C@]12CCCC[C@@H]1[C@@H](C=O)C[C@@H](CN)C2)C(=O)O: 0.0
C=C(O[C@H](C)[C@@]12CCCC[C@H]1[C@H](C=O)C[C@H](CN)C2)C(=O)O: 0.5
C=C(O[C@H](C)[C@]12CCCC[C@H]1[C@@H](C=O)C[C@H](CN)C2)C(=O)O: 4.2
C=C(O[C@H](C)[C@]12CCCC[C@@H]1[C@@H](C=O)C[C@H](CN)C2)C(=O)O: 6.2

### C14H20O2

OCC[C@@H]1CC[C@H](Oc2ccccc2)CC1: 0.0
OCC[C@@H]1CC[C@@H](Oc2ccccc2)CC1: 0.0

### C13H14ClNO4

O=C[C@]1(Cl)C[C@H](COc2ccccc2)C[C@H]1[N+](=O)[O-]: 0.0
O=C[C@]1(Cl)C[C@@H](COc2ccccc2)C[C@@H]1[N+](=O)[O-]: 1.1
O=C[C@]1(Cl)C[C@@H](COc2ccccc2)C[C@H]1[N+](=O)[O-]: 1.4
O=C[C@]1(Cl)C[C@H](COc2ccccc2)C[C@@H]1[N+](=O)[O-]: 2.3

### C5H12N5O2PS2

C[C@H]([P@@](C)N(N)c1nnsn1)S(C)(=O)=O: 0.0
C[C@H]([P@](C)N(N)c1nnsn1)S(C)(=O)=O: 2.6

### C12H13NO5

COC(=O)/C=N/OC(=O)Cc1ccc(OC)cc1: 0.0
COC(=O)/C=N\OC(=O)Cc1ccc(OC)cc1: 2.1